**Heats of reaction, calculated (gas phase, 298.15 K, ±3 kJ/mol)**

| reaction | type | heat of reaction (kJ/mol) | Gibbs energy of reaction (kJ/mol) |
| --- | --- | --- | --- |
| CC1C(=O)OC(C(F)(F)F)C1Cl + Cl -> CC1CC(C(F)(F)F)OC1=O + ClCl | reverse of the chlorination of a saturated carbon | 110.1 | 107.3 |